# Reaction enthalpies from bond strengths (computed, gas phase, 298.15 K, bond dissociation enthalpies in kJ/mol, ±2 kJ/mol)

CS(=O)(=O)CC(=O)CS(C)(=O)=O + hydrogen chloride, Cl → CS(=O)(=O)CC(=O)C(Cl)S(C)(=O)=O + hydrogen, [H][H]: ΔH 90 kJ/mol
  broken: C-H in CS(=O)(=O)CC(=O)CS(C)(=O)=O 409, Cl-H in hydrogen chloride, Cl 431
  formed: C-Cl in CS(=O)(=O)CC(=O)C(Cl)S(C)(=O)=O 315, H-H in hydrogen, [H][H] 435